Conformers (calculated, isolated molecules, atoms numbered as in the SMILES, hydrogens last, ±0.1 kcal/mol)

**OCC[C@H]1CC[C@H]2CCO[C@@H]12**

conformer	shape	relative energy (kcal/mol)
1	H12-O1-C2-C3 26°; O1-C2-C3-C4 60°; C2-C3-C4-C5 175°; hydrogen bond O1-H···O10 2.04 Å	0.00
2	H12-O1-C2-C3 62°; O1-C2-C3-C4 -84°; C2-C3-C4-C5 -60°; hydrogen bond O1-H···O10 1.82 Å	1.31
3	H12-O1-C2-C3 180°; O1-C2-C3-C4 -59°; C2-C3-C4-C5 -179°	1.39
4	H12-O1-C2-C3 67°; O1-C2-C3-C4 -81°; C2-C3-C4-C5 -62°; hydrogen bond O1-H···O10 1.82 Å	1.45
5	H12-O1-C2-C3 -178°; O1-C2-C3-C4 -58°; C2-C3-C4-C5 -174°	2.34

**OCC[C@H]1CC[C@H]2CCSCO[C@H]12**

conformer	shape	relative energy (kcal/mol)
1	H14-O1-C2-C3 -62°; O1-C2-C3-C4 75°; C2-C3-C4-C5 173°; hydrogen bond O1-H···O12 1.85 Å	0.00
2	H14-O1-C2-C3 74°; O1-C2-C3-C4 -52°; C2-C3-C4-C5 -174°; hydrogen bond O1-H···O12 2.09 Å	0.80
3	H14-O1-C2-C3 33°; O1-C2-C3-C4 -82°; C2-C3-C4-C5 -80°; hydrogen bond O1-H···O12 2.01 Å	2.77
4	H14-O1-C2-C3 178°; O1-C2-C3-C4 58°; C2-C3-C4-C5 61°	2.82
5	H14-O1-C2-C3 -57°; O1-C2-C3-C4 -180°; C2-C3-C4-C5 67°	2.86

**OCC[C@H]1CC[C@H]2CCSCO[C@@H]12**

conformer	shape	relative energy (kcal/mol)
1	H14-O1-C2-C3 50°; O1-C2-C3-C4 67°; C2-C3-C4-C5 176°	0.00
2	H14-O1-C2-C3 -180°; O1-C2-C3-C4 60°; C2-C3-C4-C5 65°	0.44
3	H14-O1-C2-C3 -16°; O1-C2-C3-C4 -63°; C2-C3-C4-C5 -49°; hydrogen bond O1-H···O12 1.90 Å	0.59
4	H14-O1-C2-C3 15°; O1-C2-C3-C4 67°; C2-C3-C4-C5 174°; hydrogen bond O1-H···O12 2.01 Å	0.76
5	H14-O1-C2-C3 -177°; O1-C2-C3-C4 -174°; C2-C3-C4-C5 -179°	1.00

**OCC[C@H]1CC[C@@H]2CCSCO[C@H]12**

conformer	shape	relative energy (kcal/mol)
1	H14-O1-C2-C3 72°; O1-C2-C3-C4 -54°; C2-C3-C4-C5 -173°; hydrogen bond O1-H···O12 2.06 Å	0.00
2	H14-O1-C2-C3 58°; O1-C2-C3-C4 57°; C2-C3-C4-C5 66°	2.80
3	H14-O1-C2-C3 -176°; O1-C2-C3-C4 78°; C2-C3-C4-C5 -180°	2.88
4	H14-O1-C2-C3 61°; O1-C2-C3-C4 179°; C2-C3-C4-C5 177°	2.96
5	H14-O1-C2-C3 180°; O1-C2-C3-C4 179°; C2-C3-C4-C5 67°	3.20

**OCC[C@H]1CC[C@@H]2CCSCO[C@@H]12**

conformer	shape	relative energy (kcal/mol)
1	H14-O1-C2-C3 26°; O1-C2-C3-C4 58°; C2-C3-C4-C5 164°; hydrogen bond O1-H···O12 1.98 Å	0.00
2	H14-O1-C2-C3 26°; O1-C2-C3-C4 55°; C2-C3-C4-C5 163°; hydrogen bond O1-H···O12 1.93 Å	0.04
3	H14-O1-C2-C3 -65°; O1-C2-C3-C4 -60°; C2-C3-C4-C5 172°	1.21
4	H14-O1-C2-C3 65°; O1-C2-C3-C4 59°; C2-C3-C4-C5 63°	1.72
5	H14-O1-C2-C3 81°; O1-C2-C3-C4 -64°; C2-C3-C4-C5 172°	2.18

**OCC[C@H]1CC[C@H]2CO[C@](F)(Cl)C[C@@H]12**

conformer	shape	relative energy (kcal/mol)
1	H15-O1-C2-C3 -178°; O1-C2-C3-C4 -59°; C2-C3-C4-C5 180°; C6 on C7 axial; F11 on C10 equatorial; Cl12 on C10 axial; C4 on C14 equatorial	0.00
2	H15-O1-C2-C3 179°; O1-C2-C3-C4 68°; C2-C3-C4-C5 171°; C6 on C7 axial; F11 on C10 equatorial; Cl12 on C10 axial; C4 on C14 equatorial	0.14
3	H15-O1-C2-C3 -179°; O1-C2-C3-C4 -178°; C2-C3-C4-C5 178°; C6 on C7 axial; F11 on C10 equatorial; Cl12 on C10 axial; C4 on C14 equatorial	0.56
4	H15-O1-C2-C3 79°; O1-C2-C3-C4 67°; C2-C3-C4-C5 171°; C6 on C7 axial; F11 on C10 equatorial; Cl12 on C10 axial; C4 on C14 equatorial	1.05
5	H15-O1-C2-C3 180°; O1-C2-C3-C4 66°; C2-C3-C4-C5 168°	3.14